Computed conformers (gas phase, atoms numbered as in the SMILES, hydrogens last, machine-learned potential, ±0.4 kJ/mol)

C=CCCC[N+](=O)[O-]

conformer: shape, relative energy (kJ/mol)
- 1: C1-C2-C3-C4 -109°; C2-C3-C4-C5 67°; C3-C4-C5-N6 64°; C4-C5-N6-O7 -116°, 0.00
- 2: C1-C2-C3-C4 -119°; C2-C3-C4-C5 -179°; C3-C4-C5-N6 61°; C4-C5-N6-O7 -121°, 2.64
- 3: C1-C2-C3-C4 -118°; C2-C3-C4-C5 -176°; C3-C4-C5-N6 -61°; C4-C5-N6-O7 -61°, 2.98
- 4: C1-C2-C3-C4 -108°; C2-C3-C4-C5 -57°; C3-C4-C5-N6 -58°; C4-C5-N6-O7 108°, 3.09
- 5: C1-C2-C3-C4 -119°; C2-C3-C4-C5 63°; C3-C4-C5-N6 179°; C4-C5-N6-O7 -90°, 3.25

C=CCCOC

- 1: C1-C2-C3-C4 -121°; C2-C3-C4-O5 -64°; C3-C4-O5-C6 178°, 0.00
- 2: C1-C2-C3-C4 117°; C2-C3-C4-O5 177°; C3-C4-O5-C6 179°, 0.49
- 3: C1-C2-C3-C4 -121°; C2-C3-C4-O5 66°; C3-C4-O5-C6 -178°, 2.61
- 4: C1-C2-C3-C4 -5°; C2-C3-C4-O5 70°; C3-C4-O5-C6 -180°, 4.26
- 5: C1-C2-C3-C4 115°; C2-C3-C4-O5 172°; C3-C4-O5-C6 73°, 5.16

C=CCCP(C)C

- 1: C1-C2-C3-C4 -118°; C2-C3-C4-P5 -177°; C3-C4-P5-C6 -75°, 0.00
- 2: C1-C2-C3-C4 116°; C2-C3-C4-P5 180°; C3-C4-P5-C6 -177°, 0.46
- 3: C1-C2-C3-C4 0°; C2-C3-C4-P5 -178°; C3-C4-P5-C6 -177°, 0.78
- 4: C1-C2-C3-C4 -124°; C2-C3-C4-P5 68°; C3-C4-P5-C6 172°, 2.39
- 5: C1-C2-C3-C4 120°; C2-C3-C4-P5 67°; C3-C4-P5-C6 77°, 2.61

C=CCCSC

- 1: C1-C2-C3-C4 -117°; C2-C3-C4-S5 -177°; C3-C4-S5-C6 -71°, 0.00
- 2: C1-C2-C3-C4 117°; C2-C3-C4-S5 -179°; C3-C4-S5-C6 -71°, 0.35
- 3: C1-C2-C3-C4 -122°; C2-C3-C4-S5 -64°; C3-C4-S5-C6 -71°, 0.93
- 4: C1-C2-C3-C4 117°; C2-C3-C4-S5 177°; C3-C4-S5-C6 179°, 0.96
- 5: C1-C2-C3-C4 0°; C2-C3-C4-S5 -180°; C3-C4-S5-C6 -180°, 2.07